## Bond lengths and angles of c1ccc(C[C@@H]2CCN(C3CC3)C2)cc1 (computed, gas phase, atoms numbered as in the SMILES, hydrogens last)

bond     length (Å)
C1:C2    1.392
C2:C3    1.389
C3:C4    1.396
C4-C5    1.503
C5-C6    1.533
C6-C7    1.550
C7-C8    1.530
C8-N9    1.458
N9-C10   1.427
C10-C11  1.497
C11-C12  1.508
N9-C13   1.458
C4:C14   1.394
C14:C15  1.392
C15:C1   1.389
C13-C6   1.530
C12-C10  1.497
C1-H16   1.081
C2-H17   1.081
C3-H18   1.083
C5-H19   1.093
C5-H20   1.092
C6-H21   1.090
C7-H22   1.090
C7-H23   1.088
C8-H24   1.102
C8-H25   1.089
C10-H26  1.091
C11-H27  1.079
C11-H28  1.079
C12-H29  1.079
C12-H30  1.079
C13-H31  1.089
C13-H32  1.102
C14-H33  1.083
C15-H34  1.081

angle      value (degrees)
C2-C1-C15  119.5
C1-C2-C3   120.1
C2-C3-C4   121.0
C3-C4-C5   120.3
C3-C4-C14  118.4
C5-C4-C14  121.3
C4-C5-C6   113.1
C5-C6-C7   111.2
C5-C6-C13  112.0
C7-C6-C13  103.2
C6-C7-C8   104.7
C7-C8-N9   103.2
C8-N9-C10  113.8
C8-N9-C13  103.5